Computed isomers (gas phase, 298.15 K)

C7H11ClO (±0.8 kJ/mol):

{"isomer": "COC/C=C/C=C/CCl", "relative_enthalpy_kj_per_mol": 0}
{"isomer": "COC/C=C/C=C\\CCl", "relative_enthalpy_kj_per_mol": 5}
{"isomer": "COC/C=C\\C=C\\CCl", "relative_enthalpy_kj_per_mol": 7}
{"isomer": "COC/C=C\\C=C/CCl", "relative_enthalpy_kj_per_mol": 14}

C12H8N2 (±3 kJ/mol):

{"isomer": "c1ccc2c(c1)ccc1ncncc12", "relative_enthalpy_kj_per_mol": 0}
{"isomer": "c1ccc2nc3ccncc3cc2c1", "relative_enthalpy_kj_per_mol": 31}
{"isomer": "c1ccc2nc3cnccc3cc2c1", "relative_enthalpy_kj_per_mol": 34}
{"isomer": "N#Cc1ccc(-c2cccnc2)cc1 (3-(4-cyanophenyl)pyridine)", "relative_enthalpy_kj_per_mol": 68}
{"isomer": "N#Cc1ccncc1-c1ccccc1", "relative_enthalpy_kj_per_mol": 77}
{"isomer": "C(#Cc1ccccn1)c1ccncc1", "relative_enthalpy_kj_per_mol": 225}
{"isomer": "C(#Cc1cccnn1)c1ccccc1", "relative_enthalpy_kj_per_mol": 307}
{"isomer": "C#Cc1ccc(-c2ccccc2)nn1", "relative_enthalpy_kj_per_mol": 310}

C7H15NS (±0.8 kJ/mol):

{"isomer": "NC[C@@H]1CC[C@@H](S)CC1", "relative_enthalpy_kj_per_mol": 0}
{"isomer": "NC[C@@H]1CC[C@H](S)CC1", "relative_enthalpy_kj_per_mol": 6}

C5H5FO3 (±0.8 kJ/mol):

{"isomer": "O=C[C@H]1C[C@@H](F)C(=O)O1", "relative_enthalpy_kj_per_mol": 0}
{"isomer": "O=C[C@H]1C[C@H](F)C(=O)O1", "relative_enthalpy_kj_per_mol": 1}

C12H12N2O3S (±3 kJ/mol):

{"isomer": "CC(=O)Nc1ccc2ccc(S(C)(=O)=O)cc2n1", "relative_enthalpy_kj_per_mol": 0}
{"isomer": "CC(=O)Nc1cccc2nccc(S(C)(=O)=O)c12", "relative_enthalpy_kj_per_mol": 51}
{"isomer": "CS(=O)(=O)c1cc(CO)nc(-c2ccccc2)n1", "relative_enthalpy_kj_per_mol": 104}
{"isomer": "COc1ccc(-c2ccnc(S(C)(=O)=O)n2)cc1", "relative_enthalpy_kj_per_mol": 155}
{"isomer": "C#CNC(=O)c1ccc(C(C)=O)c(SCNO)c1", "relative_enthalpy_kj_per_mol": 393}

C5H8O2S (±0.8 kJ/mol):

{"isomer": "C=C[C@H](O)O/C=C\\S", "relative_enthalpy_kj_per_mol": 0}
{"isomer": "C=C[C@H](O)O/C=C/S", "relative_enthalpy_kj_per_mol": 6}

C9H9NO4 (±1 kJ/mol):

{"isomer": "COC(=O)CC(=O)/N=C/c1ccco1", "relative_enthalpy_kj_per_mol": 0}
{"isomer": "COC(=O)CC(=O)/N=C\\c1ccco1", "relative_enthalpy_kj_per_mol": 5}

C5H10N2O2 (±0.8 kJ/mol):

{"isomer": "CC(=O)N/C=C\\[C@H](N)O", "relative_enthalpy_kj_per_mol": 0}
{"isomer": "CC(=O)N/C=C/[C@H](N)O", "relative_enthalpy_kj_per_mol": 8}